Conformers (calculated, gas phase, atoms numbered as in the SMILES, hydrogens last, from a machine-learned potential, ±0.4 kJ/mol)

**O=C(O)C/N=C/c1ccncc1**

conformer	shape	relative energy (kJ/mol)
1	O1-C2-O3-H13 178°; O1-C2-C4-N5 -166°; C2-C4-N5-C6 138°; N5-C6-C7-C8 176°; hydrogen bond O3-H···N5 1.98 Å	0.0
2	O1-C2-O3-H13 -180°; O1-C2-C4-N5 180°; C2-C4-N5-C6 -179°; N5-C6-C7-C8 -1°; hydrogen bond O3-H···N5 1.95 Å	2.6
3	O1-C2-O3-H13 1°; O1-C2-C4-N5 25°; C2-C4-N5-C6 -107°; N5-C6-C7-C8 177°	2.8
4	O1-C2-O3-H13 1°; O1-C2-C4-N5 -137°; C2-C4-N5-C6 -118°; N5-C6-C7-C8 179°	4.3

**COc1ccc(COS(=O)(=O)O)cc1**

conformer	shape	relative energy (kJ/mol)
1	C1-O2-C3-C4 179°; C5-C6-C7-O8 -104°; C6-C7-O8-S9 68°; C7-O8-S9-O10 165°; O8-S9-O12-H22 75°	0.0
2	C1-O2-C3-C4 -1°; C5-C6-C7-O8 103°; C6-C7-O8-S9 -74°; C7-O8-S9-O10 -29°; O8-S9-O12-H22 81°	4.1
3	C1-O2-C3-C4 -1°; C5-C6-C7-O8 85°; C6-C7-O8-S9 -175°; C7-O8-S9-O10 175°; O8-S9-O12-H22 -85°	6.0
4	C1-O2-C3-C4 -1°; C5-C6-C7-O8 89°; C6-C7-O8-S9 -109°; C7-O8-S9-O10 173°; O8-S9-O12-H22 -82°	7.1
5	C1-O2-C3-C4 0°; C5-C6-C7-O8 -88°; C6-C7-O8-S9 -179°; C7-O8-S9-O10 69°; O8-S9-O12-H22 -87°	11.1

**CO[C@](O)(C#N)Cc1ccc(N)cc1**

conformer	shape	relative energy (kJ/mol)
1	C1-O2-C3-O4 57°; O2-C3-O4-H18 76°; O2-C3-C7-C8 -71°; C3-C7-C8-C9 -97°; C10-C11-N12-H23 -157°	0.0
2	C1-O2-C3-O4 57°; O2-C3-O4-H18 76°; O2-C3-C7-C8 -71°; C3-C7-C8-C9 -97°; C10-C11-N12-H23 26°	0.3
3	C1-O2-C3-O4 63°; O2-C3-O4-H18 67°; O2-C3-C7-C8 64°; C3-C7-C8-C9 98°; C10-C11-N12-H23 -26°	8.6
4	C1-O2-C3-O4 59°; O2-C3-O4-H18 -90°; O2-C3-C7-C8 175°; C3-C7-C8-C9 -94°; C10-C11-N12-H23 -156°	10.7
5	C1-O2-C3-O4 58°; O2-C3-O4-H18 -80°; O2-C3-C7-C8 -63°; C3-C7-C8-C9 -88°; C10-C11-N12-H23 156°	14.7